Bond strengths, computed (isolated molecules, 298.15 K, from a machine-learned potential, ±2 kJ/mol)

CC[SiH2]OC[SiH3]

bond: radicals formed | bond dissociation enthalpy (kJ/mol)
C-Si: [CH2]O[SiH2]CC + [SiH3] | 330.4
C-C: [CH3] (methyl radical) + [CH2][SiH2]OC[SiH3] | 363.3
C-Si: [CH2]C (ethyl radical) + [SiH2]OC[SiH3] | 370.4
C-O: CC[SiH2][O] + [CH2][SiH3] | 372.5
C-H: CC[SiH2]O[CH][SiH3] + [H] (hydrogen atom) | 379.5
Si-H: CC[SiH2]OC[SiH2] + [H] (hydrogen atom) | 387.7
Si-H: CC[SiH]OC[SiH3] + [H] (hydrogen atom) | 391.6
C-H: C[CH][SiH2]OC[SiH3] + [H] (hydrogen atom) | 407.3
C-H: [CH2]C[SiH2]OC[SiH3] + [H] (hydrogen atom) | 413.6
O-Si: CC[SiH2] + [O]C[SiH3] | 451.4

CN(C)CO[SiH2]Oc1ccccc1

C-N: [CH3] (methyl radical) + C[N]CO[SiH2]Oc1ccccc1 | 340.7
C-N: C[N]C + [CH2]O[SiH2]Oc1ccccc1 | 347.2
C-H: CN(C)[CH]O[SiH2]Oc1ccccc1 + [H] (hydrogen atom) | 392.8
C-O: [CH2]N(C)C + [O][SiH2]Oc1ccccc1 | 392.8
Si-H: CN(C)CO[SiH]Oc1ccccc1 + [H] (hydrogen atom) | 399.8
C-H: [CH2]N(C)CO[SiH2]Oc1ccccc1 + [H] (hydrogen atom) | 401.5
O-Si: CN(C)CO[SiH2] + [O]c1ccccc1 (phenoxy radical) | 429.1
C-H: CN(C)CO[SiH2]Oc1c[c]ccc1 + [H] (hydrogen atom) | 471.2
C-O: CN(C)CO[SiH2][O] + [c]1ccccc1 (phenyl radical) | 473.2
C-H: CN(C)CO[SiH2]Oc1cc[c]cc1 + [H] (hydrogen atom) | 475.2
C-H: CN(C)CO[SiH2]Oc1[c]cccc1 + [H] (hydrogen atom) | 480.0
O-Si: CN(C)C[O] + [SiH2]Oc1ccccc1 | 508.4

CN(C)[SiH2]OCC1CC1

C-N: [CH3] (methyl radical) + C[N][SiH2]OCC1CC1 | 368.6
C-O: CN(C)[SiH2][O] + [CH2]C1CC1 | 377.7
C-H: [CH2]N(C)[SiH2]OCC1CC1 + [H] (hydrogen atom) | 387.9
C-H: CN(C)[SiH2]O[CH]C1CC1 + [H] (hydrogen atom) | 390.7
Si-H: CN(C)[SiH]OCC1CC1 + [H] (hydrogen atom) | 394.2
C-C: [CH2]O[SiH2]N(C)C + [CH]1CC1 | 403.3
N-Si: C[N]C + [SiH2]OCC1CC1 | 415.4
C-H: CN(C)[SiH2]OC[C]1CC1 + [H] (hydrogen atom) | 445.7
C-H: CN(C)[SiH2]OCC1[CH]C1 + [H] (hydrogen atom) | 455.7
O-Si: CN(C)[SiH2] + [O]CC1CC1 | 486.4

CN(C)[SiH2]OCCC#N

C-C: [CH2]O[SiH2]N(C)C + [CH2]C#N | 343.4
C-N: [CH3] (methyl radical) + C[N][SiH2]OCCC#N | 373.1
C-H: [CH2]N(C)[SiH2]OCCC#N + [H] (hydrogen atom) | 391.3
C-H: CN(C)[SiH2]OC[CH]C#N + [H] (hydrogen atom) | 394.9
Si-H: CN(C)[SiH]OCCC#N + [H] (hydrogen atom) | 396.3
C-O: CN(C)[SiH2][O] + [CH2]CC#N | 398.1
C-H: CN(C)[SiH2]O[CH]CC#N + [H] (hydrogen atom) | 402.0
N-Si: C[N]C + N#CCCO[SiH2] | 424.1
O-Si: CN(C)[SiH2] + N#CCC[O] | 497.4
C-C: [CH2]CO[SiH2]N(C)C + [C]#N | 513.1